# Electron affinities of radicals (calculated, gas phase, 298.15 K, from a machine-learned potential, ±0.5 kcal/mol)

| radical | anion | electron affinity (kcal/mol) |
| --- | --- | --- |
| CSCOC(=O)[C](O)OC(C)=O | CSCOC(=O)[C-](O)OC(C)=O | 35.8 |
| [CH2]C(=O)OC(O)C(=O)OCSC | [CH2-]C(=O)OC(O)C(=O)OCSC | 52.9 |